Computed bond lengths and angles (isolated molecules, atoms numbered as in the SMILES, hydrogens last):

**CO[C@H]1CC[C@@H]1B(O)O**

{"bond": "C1-O2", "length_angstrom": 1.413}
{"bond": "O2-C3", "length_angstrom": 1.404}
{"bond": "C3-C4", "length_angstrom": 1.540}
{"bond": "C4-C5", "length_angstrom": 1.548}
{"bond": "C5-C6", "length_angstrom": 1.550}
{"bond": "C6-B7", "length_angstrom": 1.566}
{"bond": "B7-O8", "length_angstrom": 1.360}
{"bond": "B7-O9", "length_angstrom": 1.369}
{"bond": "C6-C3", "length_angstrom": 1.537}

{"angle": "C1-O2-C3", "value_degrees": 111.8}
{"angle": "O2-C3-C4", "value_degrees": 120.7}
{"angle": "O2-C3-C6", "value_degrees": 114.2}
{"angle": "C4-C3-C6", "value_degrees": 89.2}
{"angle": "C3-C4-C5", "value_degrees": 87.0}
{"angle": "C4-C5-C6", "value_degrees": 88.4}
{"angle": "C5-C6-B7", "value_degrees": 125.0}
{"angle": "C5-C6-C3", "value_degrees": 87.1}
{"angle": "B7-C6-C3", "value_degrees": 116.8}
{"angle": "C6-B7-O8", "value_degrees": 121.2}
{"angle": "C6-B7-O9", "value_degrees": 120.3}
{"angle": "O8-B7-O9", "value_degrees": 118.4}

**CO[C@H]1CC[C@@H]1C=O**

{"bond": "C1-O2", "length_angstrom": 1.411}
{"bond": "O2-C3", "length_angstrom": 1.391}
{"bond": "C3-C4", "length_angstrom": 1.525}
{"bond": "C4-C5", "length_angstrom": 1.544}
{"bond": "C5-C6", "length_angstrom": 1.543}
{"bond": "C6-C7", "length_angstrom": 1.493}
{"bond": "C7=O8", "length_angstrom": 1.210}
{"bond": "C6-C3", "length_angstrom": 1.568}

{"angle": "C1-O2-C3", "value_degrees": 111.7}
{"angle": "O2-C3-C4", "value_degrees": 115.8}
{"angle": "O2-C3-C6", "value_degrees": 118.8}
{"angle": "C4-C3-C6", "value_degrees": 88.7}
{"angle": "C3-C4-C5", "value_degrees": 87.8}
{"angle": "C4-C5-C6", "value_degrees": 89.0}
{"angle": "C5-C6-C7", "value_degrees": 118.9}
{"angle": "C5-C6-C3", "value_degrees": 86.3}
{"angle": "C7-C6-C3", "value_degrees": 116.3}
{"angle": "C6-C7-O8", "value_degrees": 123.4}

**CO[C@H]1CC[C@@H]1CN**

{"bond": "C1-O2", "length_angstrom": 1.411}
{"bond": "O2-C3", "length_angstrom": 1.401}
{"bond": "C3-C4", "length_angstrom": 1.542}
{"bond": "C4-C5", "length_angstrom": 1.546}
{"bond": "C5-C6", "length_angstrom": 1.547}
{"bond": "C6-C7", "length_angstrom": 1.513}
{"bond": "C7-N8", "length_angstrom": 1.461}
{"bond": "C6-C3", "length_angstrom": 1.532}

{"angle": "C1-O2-C3", "value_degrees": 111.6}
{"angle": "O2-C3-C4", "value_degrees": 119.7}
{"angle": "O2-C3-C6", "value_degrees": 115.5}
{"angle": "C4-C3-C6", "value_degrees": 89.1}
{"angle": "C3-C4-C5", "value_degrees": 87.1}
{"angle": "C4-C5-C6", "value_degrees": 88.4}
{"angle": "C5-C6-C7", "value_degrees": 120.0}
{"angle": "C5-C6-C3", "value_degrees": 87.4}
{"angle": "C7-C6-C3", "value_degrees": 118.3}
{"angle": "C6-C7-N8", "value_degrees": 114.9}

**CO[C@H]1CC[C@@H]1CO**

{"bond": "C1-O2", "length_angstrom": 1.413}
{"bond": "O2-C3", "length_angstrom": 1.402}
{"bond": "C3-C4", "length_angstrom": 1.541}
{"bond": "C4-C5", "length_angstrom": 1.549}
{"bond": "C5-C6", "length_angstrom": 1.546}
{"bond": "C6-C7", "length_angstrom": 1.505}
{"bond": "C7-O8", "length_angstrom": 1.420}
{"bond": "C6-C3", "length_angstrom": 1.530}

{"angle": "C1-O2-C3", "value_degrees": 111.7}
{"angle": "O2-C3-C4", "value_degrees": 120.7}
{"angle": "O2-C3-C6", "value_degrees": 115.2}
{"angle": "C4-C3-C6", "value_degrees": 89.1}
{"angle": "C3-C4-C5", "value_degrees": 86.7}
{"angle": "C4-C5-C6", "value_degrees": 88.2}
{"angle": "C5-C6-C7", "value_degrees": 121.0}
{"angle": "C5-C6-C3", "value_degrees": 87.2}
{"angle": "C7-C6-C3", "value_degrees": 117.3}
{"angle": "C6-C7-O8", "value_degrees": 111.4}

**CO[C@H]1CC[C@H]1OC(F)(F)F**

{"bond": "C1-O2", "length_angstrom": 1.417}
{"bond": "O2-C3", "length_angstrom": 1.401}
{"bond": "C3-C4", "length_angstrom": 1.539}
{"bond": "C4-C5", "length_angstrom": 1.548}
{"bond": "C5-C6", "length_angstrom": 1.532}
{"bond": "C6-O7", "length_angstrom": 1.428}
{"bond": "O7-C8", "length_angstrom": 1.336}
{"bond": "C8-F9", "length_angstrom": 1.338}
{"bond": "C8-F10", "length_angstrom": 1.321}
{"bond": "C8-F11", "length_angstrom": 1.340}
{"bond": "C6-C3", "length_angstrom": 1.545}

{"angle": "C1-O2-C3", "value_degrees": 112.9}
{"angle": "O2-C3-C4", "value_degrees": 108.5}
{"angle": "O2-C3-C6", "value_degrees": 113.6}
{"angle": "C4-C3-C6", "value_degrees": 86.8}
{"angle": "C3-C4-C5", "value_degrees": 88.8}
{"angle": "C4-C5-C6", "value_degrees": 86.9}
{"angle": "C5-C6-O7", "value_degrees": 119.2}
{"angle": "C5-C6-C3", "value_degrees": 89.2}
{"angle": "O7-C6-C3", "value_degrees": 114.8}
{"angle": "C6-O7-C8", "value_degrees": 115.2}
{"angle": "O7-C8-F9", "value_degrees": 112.7}
{"angle": "O7-C8-F10", "value_degrees": 108.5}
{"angle": "O7-C8-F11", "value_degrees": 112.6}
{"angle": "F9-C8-F10", "value_degrees": 108.4}

**CO[C@H]1CC[C@@H]1OC(F)(F)F**

{"bond": "C1-O2", "length_angstrom": 1.416}
{"bond": "O2-C3", "length_angstrom": 1.392}
{"bond": "C3-C4", "length_angstrom": 1.533}
{"bond": "C4-C5", "length_angstrom": 1.548}
{"bond": "C5-C6", "length_angstrom": 1.535}
{"bond": "C6-O7", "length_angstrom": 1.432}
{"bond": "O7-C8", "length_angstrom": 1.337}
{"bond": "C8-F9", "length_angstrom": 1.340}
{"bond": "C8-F10", "length_angstrom": 1.339}
{"bond": "C8-F11", "length_angstrom": 1.321}
{"bond": "C6-C3", "length_angstrom": 1.530}

{"angle": "C1-O2-C3", "value_degrees": 111.9}
{"angle": "O2-C3-C4", "value_degrees": 115.9}
{"angle": "O2-C3-C6", "value_degrees": 119.3}
{"angle": "C4-C3-C6", "value_degrees": 87.9}
{"angle": "C3-C4-C5", "value_degrees": 87.9}
{"angle": "C4-C5-C6", "value_degrees": 87.2}
{"angle": "C5-C6-O7", "value_degrees": 118.9}
{"angle": "C5-C6-C3", "value_degrees": 88.5}
{"angle": "O7-C6-C3", "value_degrees": 114.2}
{"angle": "C6-O7-C8", "value_degrees": 115.3}
{"angle": "O7-C8-F9", "value_degrees": 112.6}
{"angle": "O7-C8-F10", "value_degrees": 112.7}
{"angle": "O7-C8-F11", "value_degrees": 108.6}
{"angle": "F9-C8-F10", "value_degrees": 106.4}